Electron affinities of radicals, computed (isolated molecules, 298.15 K, ±0.5 kcal/mol)

radical: anion; electron affinity (kcal/mol)
N[CH]C(=O)NCCF: N[CH-]C(=O)NCCF; 22.9
NCC(=O)[N]CCF: NCC(=O)[N-]CCF; 71.1
Fc1ccnc([S])c1: Fc1ccnc([S-])c1; 65.2
CC[N]C(=O)CON=O: CC[N-]C(=O)CON=O; 71.4
CCNC(=O)[CH]ON=O: CCNC(=O)[CH-]ON=O; 39.6
CCc1cc([S])n[nH]1: CCc1cc([S-])n[nH]1; 48.0
CCC1=CC(S)=N[N]1: CCc1cc(S)n[n-]1; 63.1